# Deprotonation enthalpies, computed (isolated molecules, 298.15 K, ±0.02 eV)

## Nc1cncc(S(N)(=O)=O)c1NO

ion formed: atom, deprotonation enthalpy (eV)
- [NH-]S(=O)(=O)c1cncc(N)c1NO: N, 14.219
- Nc1cncc(S(N)(=O)=O)c1[N-]O: N, 14.318
- Nc1cncc(S(N)(=O)=O)c1N[O-]: O, 14.554
- [NH-]c1cncc(S(N)(=O)=O)c1NO: N, 14.766

## Nc1cncnc1S

- Nc1cncnc1[S-]: S, 14.227
- [NH-]c1cncnc1S: N, 15.076

## Nc1cnn(C=NO)n1

- [NH-]c1cnn(C=NO)n1: N, 15.063
- Nc1cnn(C=N[O-])n1: O, 15.365

## Nc1cnnc(OC(F)(F)F)c1

- [NH-]c1cnnc(OC(F)(F)F)c1: N, 14.781

## Nc1cnncc1NC(=O)NC1Cc2onnc2C1B(O)O

- Nc1cnncc1NC(=O)[N-]C1Cc2onnc2C1B(O)O: N, 13.771
- Nc1cnncc1NC(=O)NC1Cc2onnc2C1B([O-])O: O, 13.849
- [NH-]c1cnncc1NC(=O)NC1Cc2onnc2C1B(O)O: N, 14.127

## Nc1cnncn1

- [NH-]c1cnncn1: N, 14.884

## Nc1cnnn1CCO

- [NH-]c1cnnn1CCO: N, 14.925
- Nc1cnnn1CC[O-]: O, 15.102

## Nc1cnnnc1

- [NH-]c1cnnnc1: N, 14.863

## Nc1cnnnc1C=O

- [NH-]c1cnnnc1C=O: N, 14.480

## Nc1cnns1

- [NH-]c1cnns1: N, 14.961

## Nc1cnoc1[N+](=O)[O-]

- [NH-]c1cnoc1[N+](=O)[O-]: N, 14.554